A relaxed molecule: computed positions (Å); atoms in the order of the SMILES, hydrogens last

atom x y z
C1 -3.810 0.343 -1.208
C2 -2.707 1.076 -0.446
C3 -3.281 2.291 0.280
C4 -2.036 0.153 0.524
C5 -0.752 -0.227 0.459
C6 -0.155 -1.156 1.401
C7 1.130 -1.556 1.438
C8 2.233 -1.083 0.589
C9 3.184 -2.001 0.128
C10 4.238 -1.595 -0.678
C11 4.373 -0.256 -1.030
C12 3.453 0.673 -0.554
C13 2.395 0.264 0.250
H14 -3.406 -0.498 -1.771
H15 -4.311 1.016 -1.904
H16 -4.558 -0.043 -0.515
H17 -1.954 1.418 -1.161
H18 -2.503 2.842 0.805
H19 -4.026 1.978 1.012
H20 -3.768 2.967 -0.425
H21 -2.659 -0.230 1.330
H22 -0.136 0.149 -0.349
H23 -0.838 -1.600 2.117
H24 1.391 -2.333 2.149
H25 3.084 -3.044 0.400
H26 4.955 -2.323 -1.032
H27 5.195 0.063 -1.654
H28 3.563 1.719 -0.802
H29 1.706 0.997 0.644

Bonds of each atom but hydrogen, with their lengths:
C1: C2 1.528, H14 1.090, H15 1.090, H16 1.090
C2: C1 1.528, C3 1.527, C4 1.498, H17 1.093
C3: C2 1.527, H18 1.088, H19 1.090, H20 1.091
C4: C2 1.498, C5 1.341, H21 1.088
C5: C4 1.341, C6 1.451, H22 1.083
C6: C5 1.451, C7 1.346, H23 1.085
C7: C6 1.346, C8 1.470, H24 1.085
C8: C7 1.470, C9 1.400, C13 1.398
C9: C8 1.400, C10 1.388, H25 1.083
C10: C9 1.388, C11 1.391, H26 1.081
C11: C10 1.391, C12 1.391, H27 1.080
C12: C11 1.391, C13 1.390, H28 1.081
C13: C8 1.398, C12 1.390, H29 1.080

Double bonds: C4=C5, C6=C7
Aromatic bonds: C8:C9, C8:C13, C9:C10, C10:C11, C11:C12, C12:C13

C4=C5 E: C2 and C6 on opposite sides
C6=C7 Z: C5 and C8 on the same side

SMILES: CC(C)/C=C/C=C\c1ccccc1